Calculated bond dissociation enthalpies (isolated molecules, 298.15 K, some bonds left out, from a machine-learned potential, ±0.5 kcal/mol):

**OC1CCCCCCN1**

bond,radicals formed,bond dissociation enthalpy (kcal/mol)
O-H,[O]C1CCCCCCN1 + [H],104.9
C-H,OC1[CH]CCCCCN1 + [H],97.9
C-H,OC1C[CH]CCCCN1 + [H],96.2
C-H,OC1CCC[CH]CCN1 + [H],96.1
C-H,OC1CCCC[CH]CN1 + [H],94.8
C-H,OC1CC[CH]CCCN1 + [H],94.2
C-O,[OH] + [CH]1CCCCCCN1,92.1
N-H,OC1CCCCCC[N]1 + [H],91.8
C-H,OC1CCCCC[CH]N1 + [H],91.8
C-H,O[C]1CCCCCCN1 + [H],91.5

**CC(=O)NCNC(=O)NCc1ccccc1**

bond,radicals formed,bond dissociation enthalpy (kcal/mol)
C-H,CC(=O)NCNC(=O)NCc1cc[c]cc1 + [H],113.1
C-H,CC(=O)NCNC(=O)NCc1c[c]ccc1 + [H],113.0
C-H,CC(=O)NCNC(=O)NCc1[c]cccc1 + [H],112.7
N-H,CC(=O)[N]CNC(=O)NCc1ccccc1 + [H],109.0
N-H,CC(=O)NC[N]C(=O)NCc1ccccc1 + [H],106.6
N-H,CC(=O)NCNC(=O)[N]Cc1ccccc1 + [H],103.6
C-N,C[C]=O + [NH]CNC(=O)NCc1ccccc1,99.9
C-H,[CH2]C(=O)NCNC(=O)NCc1ccccc1 + [H],98.4
C-N,CC(=O)NC[NH] + O=[C]NCc1ccccc1,97.9
C-N,CC(=O)NCN[C]=O + [NH]Cc1ccccc1,96.6
C-C,[CH2]NC(=O)NCNC(C)=O + [c]1ccccc1,96.6
C-N,CC([NH])=O + [CH2]NC(=O)NCc1ccccc1,95.3
C-H,CC(=O)N[CH]NC(=O)NCc1ccccc1 + [H],94.9
C-N,[CH2]NC(C)=O + [NH]C(=O)NCc1ccccc1,89.7
C-C,[CH3] + O=[C]NCNC(=O)NCc1ccccc1,89.4
C-H,CC(=O)NCNC(=O)N[CH]c1ccccc1 + [H],82.4
C-N,CC(=O)NCNC([NH])=O + [CH2]c1ccccc1,79.9

**C1=CN(c2ccccc2)C=CN1**

bond,radicals formed,bond dissociation enthalpy (kcal/mol)
C-H,[c]1ccc(N2C=CNC=C2)cc1 + [H],113.9
C-H,[c]1cccc(N2C=CNC=C2)c1 + [H],112.2
C-H,[c]1ccccc1N1C=CNC=C1 + [H],111.7
C-H,[C]1=CN(c2ccccc2)C=CN1 + [H],99.7
C-H,[C]1=CNC=CN1c1ccccc1 + [H],99.5
C-N,C1=CNC=C[N]1 + [c]1ccccc1,63.6
N-H,C1=CN(c2ccccc2)C=C[N]1 + [H],62.1

**CC(=O)OCN(C)C=CCC#N**

bond,radicals formed,bond dissociation enthalpy (kcal/mol)
C-H,CC(=O)OCN(C)C=[C]CC#N + [H],112.3
C-H,CC(=O)OCN(C)[C]=CCC#N + [H],108.4
C-C,[CH2]C=CN(C)COC(C)=O + [C]#N,104.6
C-O,C[C]=O + CN(C=CCC#N)C[O],99.8
C-N,C[N]COC(C)=O + [CH]=CCC#N,99.5
C-H,[CH2]C(=O)OCN(C)C=CCC#N + [H],98.8
C-H,CC(=O)O[CH]N(C)C=CCC#N + [H],95.9
C-C,[CH]=CN(C)COC(C)=O + [CH2]C#N,94.7
C-H,[CH2]N(C=CCC#N)COC(C)=O + [H],94.0
C-C,[CH3] + CN(C=CCC#N)CO[C]=O,93.7
C-O,CC([O])=O + [CH2]N(C)C=CCC#N,83.5
C-H,CC(=O)OCN(C)C=C[CH]C#N + [H],78.2
C-N,CC(=O)OC[N]C=CCC#N + [CH3],74.7
C-N,[CH2]OC(C)=O + C[N]C=CCC#N,72.5

**CC(C)(C)CSCC(F)(F)F**

bond,radicals formed,bond dissociation enthalpy (kcal/mol)
C-F,CC(C)(C)CSC[C](F)F + [F],126.0
C-H,[CH2]C(C)(C)CSCC(F)(F)F + [H],102.2
C-H,CC(C)(C)[CH]SCC(F)(F)F + [H],94.5
C-H,CC(C)(C)CS[CH]C(F)(F)F + [H],93.5
C-C,[CH2]SCC(C)(C)C + F[C](F)F,91.4
C-C,[CH3] + C[C](C)CSCC(F)(F)F,85.2
C-C,C[C](C)C + [CH2]SCC(F)(F)F,80.7
C-S,[CH2]C(C)(C)C + FC(F)(F)C[S],75.1
C-S,CC(C)(C)C[S] + [CH2]C(F)(F)F,73.6

**COc1ccc(CC(=N)O)cc1**

bond,radicals formed,bond dissociation enthalpy (kcal/mol)
C-H,COc1[c]cc(CC(=N)O)cc1 + [H],114.6
C-H,COc1c[c]c(CC(=N)O)cc1 + [H],112.8
C-O,COc1ccc(C[C]=N)cc1 + [OH],109.5
O-H,COc1ccc(CC(=N)[O])cc1 + [H],102.5
C-O,C[O] + N=C(O)Cc1cc[c]cc1,102.0
N-H,COc1ccc(CC(=[N])O)cc1 + [H],100.2
C-C,COc1cc[c]cc1 + [CH2]C(=N)O,98.1
C-H,[CH2]Oc1ccc(CC(=N)O)cc1 + [H],97.8
C-H,COc1ccc([CH]C(=N)O)cc1 + [H],86.5
C-C,[CH2]c1ccc(OC)cc1 + N=[C]O,83.8
C-O,[CH3] + N=C(O)Cc1ccc([O])cc1,65.3

**CCOc1cc(C(N)=O)nc(S)c1C(Br)Oc1ccn[nH]1**

bond,radicals formed,bond dissociation enthalpy (kcal/mol)
C-H,CCOc1cc(C(N)=O)nc(S)c1C(Br)Oc1[c]cn[nH]1 + [H],121.2
N-H,CCOc1cc(C([NH])=O)nc(S)c1C(Br)Oc1ccn[nH]1 + [H],117.1
C-H,CCOc1cc(C(N)=O)nc(S)c1C(Br)Oc1c[c]n[nH]1 + [H],117.0
C-H,CCOc1[c]c(C(N)=O)nc(S)c1C(Br)Oc1ccn[nH]1 + [H],116.3
C-O,CC[O] + NC(=O)c1c[c]c(C(Br)Oc2ccn[nH]2)c(S)n1,105.9
C-N,CCOc1cc([C]=O)nc(S)c1C(Br)Oc1ccn[nH]1 + [NH2],105.5
C-O,CCOc1cc(C(N)=O)nc(S)c1C([O])Br + [c]1ccn[nH]1,104.2
C-C,CCOc1[c]c(S)nc(C(N)=O)c1 + Br[CH]Oc1ccn[nH]1,103.0
N-H,CCOc1cc(C(N)=O)nc(S)c1C(Br)OC1=CC=N[N]1 + [H],100.5
C-C,CCOc1c[c]nc(S)c1C(Br)Oc1ccn[nH]1 + N[C]=O,100.4
C-H,C[CH]Oc1cc(C(N)=O)nc(S)c1C(Br)Oc1ccn[nH]1 + [H],98.0
C-H,CCOc1cc(C(N)=O)nc(S)c1[C](Br)Oc1ccn[nH]1 + [H],95.9
C-C,[CH3] + [CH2]Oc1cc(C(N)=O)nc(S)c1C(Br)Oc1ccn[nH]1,93.1
S-H,CCOc1cc(C(N)=O)nc([S])c1C(Br)Oc1ccn[nH]1 + [H],86.8
C-S,CCOc1cc(C(N)=O)n[c]c1C(Br)Oc1ccn[nH]1 + [SH],84.8
C-O,[CH2]C + NC(=O)c1cc([O])c(C(Br)Oc2ccn[nH]2)c(S)n1,76.7
C-Br,CCOc1cc(C(N)=O)nc(S)c1[CH]Oc1ccn[nH]1 + [Br],55.6
C-O,CCOc1cc(C(N)=O)nc(S)c1[CH]Br + [O]c1ccn[nH]1,46.1

**CC(=O)Oc1cc(C2CC2)on1**

bond,radicals formed,bond dissociation enthalpy (kcal/mol)
C-C,CC(=O)Oc1c[c]on1 + [CH]1CC1,121.9
C-H,CC(=O)Oc1[c]c(C2CC2)on1 + [H],121.7
C-H,CC(=O)Oc1cc(C2[CH]C2)on1 + [H],109.1
C-O,CC([O])=O + [c]1cc(C2CC2)on1,102.3
C-H,CC(=O)Oc1cc([C]2CC2)on1 + [H],99.1
C-H,[CH2]C(=O)Oc1cc(C2CC2)on1 + [H],98.4
C-C,[CH3] + O=[C]Oc1cc(C2CC2)on1,94.4
C-O,C[C]=O + [O]c1cc(C2CC2)on1,77.4